Relaxed molecules, calculated positions (Å). Atoms in the order of the SMILES, hydrogens last

atom	x (Å)	y (Å)	z (Å)
C1	-1.65	2.54	1.86
C2	-1.31	1.23	1.19
O3	-2.07	0.28	1.23
C4	0.01	1.20	0.50
C5	0.53	0.17	-0.21
C6	-0.10	-1.12	-0.43
C7	0.45	-2.13	-1.12
C8	1.80	-2.13	-1.75
F9	1.67	-2.37	-3.09
F10	2.54	-3.16	-1.25
H11	-0.88	2.79	2.59
H12	-1.66	3.34	1.12
H13	-2.61	2.47	2.34
H14	0.59	2.11	0.57
H15	1.50	0.34	-0.65
H16	-1.08	-1.26	-0.01
H17	-0.09	-3.06	-1.24
H18	2.37	-1.22	-1.64

Bonds of each atom but hydrogen, with their lengths:
C1: C2 1.51, H11 1.09, H12 1.09, H13 1.08
C2: C1 1.51, O3 1.22, C4 1.49
O3: C2 1.22
C4: C2 1.49, C5 1.35, H14 1.08
C5: C4 1.35, C6 1.45, H15 1.08
C6: C5 1.45, C7 1.34, H16 1.08
C7: C6 1.34, C8 1.49, H17 1.08
C8: C7 1.49, F9 1.37, F10 1.36, H18 1.08
F9: C8 1.37
F10: C8 1.36

Double bonds: C2=O3, C4=C5, C6=C7

C4=C5 Z: C2 and C6 on the same side
C6=C7 Z: C5 and C8 on the same side

SMILES: CC(=O)/C=C\C=C/C(F)F


atom	x (Å)	y (Å)	z (Å)
C1	2.81	-0.39	2.48
P2	1.06	-0.69	2.96
C3	0.43	1.02	3.05
C4	0.43	-1.16	1.32
N5	-0.55	-0.58	0.76
C6	-0.98	-1.08	-0.53
C7	-0.95	0.01	-1.60
C8	0.48	0.55	-1.75
C9	-1.40	-0.61	-2.92
C10	-1.89	1.15	-1.22
H11	2.89	0.33	1.66
H12	3.36	-0.02	3.34
H13	3.27	-1.33	2.17
H14	0.86	1.51	3.93
H15	0.68	1.59	2.16
H16	-0.65	1.00	3.16
H17	0.93	-2.03	0.85
H18	-2.01	-1.43	-0.42
H19	-0.36	-1.93	-0.85
H20	0.81	1.02	-0.83
H21	0.52	1.28	-2.55
H22	1.17	-0.26	-1.99
H23	-0.73	-1.42	-3.22
H24	-1.40	0.14	-3.71
H25	-2.40	-1.02	-2.83
H26	-2.91	0.79	-1.14
H27	-1.87	1.93	-1.99
H28	-1.60	1.59	-0.27

Bonds of each atom but hydrogen, with their lengths:
C1: P2 1.84, H11 1.09, H12 1.09, H13 1.09
P2: C1 1.84, C3 1.82, C4 1.82
C3: P2 1.82, H14 1.10, H15 1.09, H16 1.09
C4: P2 1.82, N5 1.27, H17 1.11
N5: C4 1.27, C6 1.45
C6: N5 1.45, C7 1.53, H18 1.09, H19 1.10
C7: C6 1.53, C8 1.54, C9 1.53, C10 1.53
C8: C7 1.54, H20 1.08, H21 1.08, H22 1.09
C9: C7 1.53, H23 1.09, H24 1.09, H25 1.08
C10: C7 1.53, H26 1.08, H27 1.10, H28 1.09

Double bond: C4=N5

C4=N5 E: P2 and C6 on opposite sides

SMILES: CP(C)/C=N/CC(C)(C)C


atom	x (Å)	y (Å)	z (Å)
N1	5.60	-2.01	0.29
C2	4.51	-1.62	0.30
C3	3.16	-1.14	0.30
C4	2.44	-1.11	1.50
C5	1.13	-0.65	1.50
C6	0.53	-0.22	0.31
C7	-0.86	0.26	0.32
C8	-1.64	0.73	-0.78
C9	-2.82	1.03	-0.21
C10	-4.11	1.56	-0.75
F11	-5.04	0.58	-0.79
F12	-3.90	1.99	-2.02
O13	-2.80	0.79	1.11
N14	-1.54	0.29	1.44
C15	1.26	-0.26	-0.88
C16	2.57	-0.72	-0.89
H17	2.90	-1.44	2.41
H18	0.56	-0.62	2.42
H19	-1.37	0.84	-1.82
H20	-4.51	2.38	-0.16
H21	0.80	0.07	-1.80
H22	3.13	-0.75	-1.81

Bonds of each atom but hydrogen, with their lengths:
N1: C2 1.16
C2: N1 1.16, C3 1.43
C3: C2 1.43, C4 1.40, C16 1.39
C4: C3 1.40, C5 1.39, H17 1.07
C5: C4 1.39, C6 1.40, H18 1.08
C6: C5 1.40, C7 1.47, C15 1.40
C7: C6 1.47, C8 1.43, N14 1.31
C8: C7 1.43, C9 1.34, H19 1.08
C9: C8 1.34, C10 1.50, O13 1.34
C10: C9 1.50, F11 1.35, F12 1.36, H20 1.09
F11: C10 1.35
F12: C10 1.36
O13: C9 1.34, N14 1.40
N14: C7 1.31, O13 1.40
C15: C6 1.40, C16 1.39, H21 1.08
C16: C3 1.39, C15 1.39, H22 1.08

Triple bond: N1#C2
Aromatic bonds: C3:C4, C3:C16, C4:C5, C5:C6, C6:C15, C7:C8, C7:N14, C8:C9, C9:O13, O13:N14, C15:C16

SMILES: N#Cc1ccc(-c2cc(C(F)F)on2)cc1


atom	x (Å)	y (Å)	z (Å)
C1	-1.47	-1.98	-1.55
N2	-1.80	-0.57	-1.54
C3	-2.45	-0.19	-0.30
C4	-0.67	0.27	-1.85
N5	0.43	0.20	-0.90
C6	0.59	1.12	0.08
O7	-0.13	2.08	0.26
C8	1.83	0.87	0.96
N9	2.31	-0.49	0.85
C10	1.56	1.28	2.40
F11	0.51	0.61	2.90
F12	2.62	0.97	3.17
F13	1.34	2.58	2.56
H14	-0.79	-2.26	-0.74
H15	-1.00	-2.24	-2.50
H16	-2.38	-2.56	-1.45
H17	-2.69	0.87	-0.31
H18	-1.83	-0.39	0.58
H19	-3.37	-0.76	-0.19
H20	-0.99	1.31	-1.88
H21	-0.28	-0.02	-2.83
H22	1.12	-0.54	-0.93
H23	2.61	1.55	0.59
H24	3.24	-0.57	1.25
H25	1.71	-1.12	1.38

Bonds of each atom but hydrogen, with their lengths:
C1: N2 1.45, H14 1.09, H15 1.09, H16 1.08
N2: C1 1.45, C3 1.45, C4 1.44
C3: N2 1.45, H17 1.09, H18 1.09, H19 1.09
C4: N2 1.44, N5 1.46, H20 1.09, H21 1.09
N5: C4 1.46, C6 1.35, H22 1.01
C6: N5 1.35, O7 1.21, C8 1.54
O7: C6 1.21
C8: C6 1.54, N9 1.45, C10 1.52, H23 1.10
N9: C8 1.45, H24 1.02, H25 1.02
C10: C8 1.52, F11 1.34, F12 1.35, F13 1.33
F11: C10 1.34
F12: C10 1.35
F13: C10 1.33

Double bond: C6=O7

C8 [C@H]: H23, N9, C10 anticlockwise seen from C6

SMILES: CN(C)CNC(=O)[C@H](N)C(F)(F)F


atom	x (Å)	y (Å)	z (Å)
C1	-1.89	-1.70	-0.72
C2	-1.26	-1.11	0.13
C3	-0.49	-0.39	1.14
C4	0.01	0.98	0.67
C5	0.92	0.94	-0.56
O6	0.24	0.68	-1.76
C7	2.02	-0.02	-0.34
N8	2.86	-0.78	-0.13
H9	-2.45	-2.23	-1.45
H10	-1.11	-0.25	2.02
H11	0.36	-1.00	1.44
H12	-0.84	1.63	0.42
H13	0.56	1.45	1.49
H14	1.37	1.93	-0.69
H15	-0.30	-0.12	-1.64

Bonds of each atom but hydrogen, with their lengths:
C1: C2 1.21, H9 1.06
C2: C1 1.21, C3 1.46
C3: C2 1.46, C4 1.53, H10 1.09, H11 1.09
C4: C3 1.53, C5 1.53, H12 1.10, H13 1.09
C5: C4 1.53, O6 1.40, C7 1.48, H14 1.10
O6: C5 1.40, H15 0.97
C7: C5 1.48, N8 1.15
N8: C7 1.15

Triple bonds: C1#C2, C7#N8

C5 [C@H]: H14, O6, C7 anticlockwise seen from C4

SMILES: C#CCC[C@H](O)C#N


atom	x (Å)	y (Å)	z (Å)
C1	0.96	3.02	-0.09
C2	0.50	1.64	0.06
C3	0.13	0.50	0.20
C4	-0.31	-0.84	0.33
C5	-0.47	-1.81	-0.71
C6	-0.90	-2.88	-0.02
F7	-1.22	-4.09	-0.40
O8	-1.01	-2.65	1.28
N9	-0.63	-1.32	1.51
H10	1.96	3.13	0.32
H11	0.29	3.69	0.44
H12	0.98	3.31	-1.14
H13	-0.28	-1.71	-1.76

Bonds of each atom but hydrogen, with their lengths:
C1: C2 1.46, H10 1.09, H11 1.09, H12 1.09
C2: C1 1.46, C3 1.21
C3: C2 1.21, C4 1.42
C4: C3 1.42, C5 1.43, N9 1.31
C5: C4 1.43, C6 1.34, H13 1.07
C6: C5 1.34, F7 1.31, O8 1.32
F7: C6 1.31
O8: C6 1.32, N9 1.40
N9: C4 1.31, O8 1.40

Triple bond: C2#C3
Aromatic bonds: C4:C5, C4:N9, C5:C6, C6:O8, O8:N9

SMILES: CC#Cc1cc(F)on1


atom	x (Å)	y (Å)	z (Å)
C1	-1.44	1.31	0.54
C2	-1.84	0.15	1.06
C3	-2.57	-0.91	0.30
C4	-3.79	-1.44	1.06
C5	-4.85	-0.36	1.28
S6	-1.46	-2.34	0.02
C7	-0.33	-1.63	-1.12
C8	0.89	-1.28	-0.72
O9	1.83	-0.86	-1.61
C10	2.78	0.03	-1.14
C11	2.51	0.92	-0.12
C12	3.50	1.81	0.28
C13	4.75	1.81	-0.34
C14	4.99	0.91	-1.38
C15	4.01	0.01	-1.78
H16	-1.64	1.56	-0.49
H17	-0.90	2.03	1.14
H18	-1.62	-0.09	2.10
H19	-2.87	-0.53	-0.67
H20	-3.46	-1.84	2.02
H21	-4.21	-2.27	0.49
H22	-5.70	-0.77	1.82
H23	-4.45	0.47	1.84
H24	-5.21	0.02	0.32
H25	-0.62	-1.52	-2.16
H26	1.21	-1.36	0.31
H27	1.53	0.95	0.34
H28	3.30	2.51	1.08
H29	5.51	2.50	-0.03
H30	5.95	0.90	-1.87
H31	4.18	-0.70	-2.58

Bonds of each atom but hydrogen, with their lengths:
C1: C2 1.33, H16 1.08, H17 1.08
C2: C1 1.33, C3 1.49, H18 1.09
C3: C2 1.49, C4 1.53, S6 1.83, H19 1.08
C4: C3 1.53, C5 1.53, H20 1.09, H21 1.09
C5: C4 1.53, H22 1.09, H23 1.08, H24 1.09
S6: C3 1.83, C7 1.76
C7: S6 1.76, C8 1.33, H25 1.09
C8: C7 1.33, O9 1.36, H26 1.08
O9: C8 1.36, C10 1.38
C10: O9 1.38, C11 1.38, C15 1.39
C11: C10 1.38, C12 1.39, H27 1.08
C12: C11 1.39, C13 1.40, H28 1.08
C13: C12 1.40, C14 1.40, H29 1.07
C14: C13 1.40, C15 1.39, H30 1.08
C15: C10 1.39, C14 1.39, H31 1.08

Double bonds: C1=C2, C7=C8
Aromatic bonds: C10:C11, C10:C15, C11:C12, C12:C13, C13:C14, C14:C15

C3 [C@H]: H19, C4, S6 anticlockwise seen from C2
C7=C8 E: S6 and O9 on opposite sides

SMILES: C=C[C@H](CC)S/C=C/Oc1ccccc1


atom	x (Å)	y (Å)	z (Å)
C1	0.70	-1.29	2.66
C2	0.13	-1.39	1.60
C3	-0.56	-1.52	0.36
C4	-0.38	-0.70	-0.68
C5	0.57	0.47	-0.69
C6	-0.08	1.70	-1.13
C7	-0.64	2.70	-1.51
H8	1.20	-1.21	3.60
H9	-1.26	-2.34	0.28
H10	-0.95	-0.87	-1.59
H11	1.40	0.25	-1.37
H12	1.00	0.61	0.30
H13	-1.12	3.59	-1.83

Bonds of each atom but hydrogen, with their lengths:
C1: C2 1.21, H8 1.07
C2: C1 1.21, C3 1.42
C3: C2 1.42, C4 1.34, H9 1.08
C4: C3 1.34, C5 1.51, H10 1.09
C5: C4 1.51, C6 1.46, H11 1.10, H12 1.09
C6: C5 1.46, C7 1.21
C7: C6 1.21, H13 1.06

Double bond: C3=C4
Triple bonds: C1#C2, C6#C7

C3=C4 Z: C2 and C5 on the same side

SMILES: C#C/C=C\CC#C